Proton affinities (computed, isolated molecules, 298.15 K, machine-learned potential, ±0.4 kcal/mol):

Fc1ccon1

ion formed: atom, proton affinity (kcal/mol)
Fc1cco[nH+]1: N, 194.0

CC(C#N)CF

CC(C#[NH+])CF: N, 187.9